# Bond strengths (computed, isolated molecules, 298.15 K, from a machine-learned potential, ±2 kJ/mol)

## CSc1cnccc1C(C)=O

| bond | radicals formed | bond dissociation enthalpy (kJ/mol) |
| --- | --- | --- |
| C-H | CSc1cnc[c]c1C(C)=O + [H] (hydrogen atom) | 468.9 |
| C-H | CSc1cn[c]cc1C(C)=O + [H] (hydrogen atom) | 451.4 |
| C-H | CSc1[c]nccc1C(C)=O + [H] (hydrogen atom) | 439.0 |
| C-H | [CH2]Sc1cnccc1C(C)=O + [H] (hydrogen atom) | 395.7 |
| C-H | [CH2]C(=O)c1ccncc1SC + [H] (hydrogen atom) | 394.6 |
| C-C | CSc1[c]ccnc1 + C[C]=O (acetyl radical) | 384.7 |
| C-C | CSc1cnccc1[C]=O + [CH3] (methyl radical) | 349.3 |
| C-S | C[S] + CC(=O)c1[c]cncc1 | 343.1 |
| C-S | [CH3] (methyl radical) + CC(=O)c1ccncc1[S] | 277.2 |

## O=C(O)CC=Cc1cccc(O)c1

| bond | radicals formed | bond dissociation enthalpy (kJ/mol) |
| --- | --- | --- |
| C-C | [CH]=CCC(=O)O + Oc1c[c]ccc1 | 489.4 |
| C-H | O=C(O)CC=Cc1cc[c]c(O)c1 + [H] (hydrogen atom) | 476.3 |
| C-H | O=C(O)CC=Cc1[c]ccc(O)c1 + [H] (hydrogen atom) | 475.1 |
| C-H | O=C(O)CC=Cc1c[c]cc(O)c1 + [H] (hydrogen atom) | 471.9 |
| C-H | O=C(O)CC=Cc1[c]c(O)ccc1 + [H] (hydrogen atom) | 470.3 |
| C-O | O=C(O)CC=Cc1c[c]ccc1 + [OH] (hydroxyl radical) | 467.0 |
| C-H | O=C(O)C[C]=Cc1cccc(O)c1 + [H] (hydrogen atom) | 460.0 |
| O-H | [O]C(=O)CC=Cc1cccc(O)c1 + [H] (hydrogen atom) | 459.2 |
| C-O | O=[C]CC=Cc1cccc(O)c1 + [OH] (hydroxyl radical) | 456.9 |
| C-H | O=C(O)CC=[C]c1cccc(O)c1 + [H] (hydrogen atom) | 440.4 |
| C-C | [CH2]C(=O)O + [CH]=Cc1cccc(O)c1 | 405.2 |
| O-H | [O]c1cccc(C=CCC(=O)O)c1 + [H] (hydrogen atom) | 366.7 |
| C-H | O=C(O)[CH]C=Cc1cccc(O)c1 + [H] (hydrogen atom) | 321.5 |
| C-C | O=[C]O + [CH2]C=Cc1cccc(O)c1 | 307.0 |